# Calculated conformers (gas phase, atoms numbered as in the SMILES, hydrogens last, from a machine-learned potential, ±0.1 kcal/mol)

## O=C(O)C/C=C/OP(=O)(O)O

| conformer | shape | ΔE (kcal/mol) |
| --- | --- | --- |
| 1 | O1-C2-O3-H12 0°; O1-C2-C4-C5 7°; C2-C4-C5-C6 125°; C5-C6-O7-P8 -161°; C6-O7-P8-O9 -35° | 0.00 |
| 2 | O1-C2-O3-H12 0°; O1-C2-C4-C5 11°; C2-C4-C5-C6 128°; C5-C6-O7-P8 158°; C6-O7-P8-O9 38° | 0.04 |
| 3 | O1-C2-O3-H12 0°; O1-C2-C4-C5 11°; C2-C4-C5-C6 128°; C5-C6-O7-P8 159°; C6-O7-P8-O9 36° | 0.76 |
| 4 | O1-C2-O3-H12 0°; O1-C2-C4-C5 11°; C2-C4-C5-C6 128°; C5-C6-O7-P8 156°; C6-O7-P8-O9 42° | 0.90 |
| 5 | O1-C2-O3-H12 0°; O1-C2-C4-C5 6°; C2-C4-C5-C6 127°; C5-C6-O7-P8 166°; C6-O7-P8-O9 -178° | 1.25 |

## O=C(O)C/C=C\OP(=O)(O)O

| conformer | shape | ΔE (kcal/mol) |
| --- | --- | --- |
| 1 | O1-C2-O3-H12 1°; O1-C2-C4-C5 39°; C2-C4-C5-C6 -82°; C5-C6-O7-P8 134°; C6-O7-P8-O9 55°; hydrogen bond O10-H···O1 1.75 Å | 0.00 |
| 2 | O1-C2-O3-H12 -4°; O1-C2-C4-C5 -26°; C2-C4-C5-C6 99°; C5-C6-O7-P8 -62°; C6-O7-P8-O9 95°; hydrogen bond O10-H···O1 1.77 Å | 0.06 |
| 3 | O1-C2-O3-H12 -2°; O1-C2-C4-C5 -33°; C2-C4-C5-C6 84°; C5-C6-O7-P8 -125°; C6-O7-P8-O9 176°; hydrogen bond O10-H···O1 1.75 Å | 0.13 |